# Computed conformers (isolated molecules, atoms numbered as in the SMILES, hydrogens last, from a machine-learned potential, ±0.1 kcal/mol)

## O=C1C[C@@H]1CCl

conformer  shape               energy above the lowest (kcal/mol)
1          C3-C4-C5-Cl6 77°    0.00
2          C3-C4-C5-Cl6 -39°   1.29
3          C3-C4-C5-Cl6 -158°  1.37

## O=C(CC(F)F)OO[N+](=O)[O-]

conformer  shape                                                                                    energy above the lowest (kcal/mol)
1          O1-C2-C3-C4 -36°; C2-C3-C4-F5 -69°; O1-C2-O7-O8 2°; C2-O7-O8-N9 -81°; O7-O8-N9-O10 1°    0.00
2          O1-C2-C3-C4 -33°; C2-C3-C4-F5 -69°; O1-C2-O7-O8 -5°; C2-O7-O8-N9 82°; O7-O8-N9-O10 -1°   0.17
3          O1-C2-C3-C4 132°; C2-C3-C4-F5 -177°; O1-C2-O7-O8 -4°; C2-O7-O8-N9 82°; O7-O8-N9-O10 -1°  0.99
4          O1-C2-C3-C4 -89°; C2-C3-C4-F5 58°; O1-C2-O7-O8 5°; C2-O7-O8-N9 -82°; O7-O8-N9-O10 0°     2.12

## O=C1OC[C@@H](c2ccccc2)[C@@H]1OC(F)(F)F

conformer  shape                                                          energy above the lowest (kcal/mol)
1          C4-C5-C6-C7 58°; C5-C12-O13-C14 133°; C12-O13-C14-F15 59°      0.00
2          C4-C5-C6-C7 55°; C5-C12-O13-C14 128°; C12-O13-C14-F15 179°     0.01
3          C4-C5-C6-C7 32°; C5-C12-O13-C14 100°; C12-O13-C14-F15 -175°    0.54
4          C4-C5-C6-C7 -147°; C5-C12-O13-C14 179°; C12-O13-C14-F15 -164°  1.60
5          C4-C5-C6-C7 57°; C5-C12-O13-C14 169°; C12-O13-C14-F15 -19°     1.91

## O=C1OC[C@@H](c2ccccc2)[C@H]1OC(F)(F)F

conformer  shape                                                          energy above the lowest (kcal/mol)
1          C4-C5-C6-C7 -149°; C5-C12-O13-C14 -97°; C12-O13-C14-F15 55°    0.00
2          C4-C5-C6-C7 47°; C5-C12-O13-C14 -123°; C12-O13-C14-F15 177°    0.52
3          C4-C5-C6-C7 -131°; C5-C12-O13-C14 -125°; C12-O13-C14-F15 -63°  0.53
4          C4-C5-C6-C7 -11°; C5-C12-O13-C14 -147°; C12-O13-C14-F15 -180°  1.61

## O=C1OC[C@@H]([SiH3])[C@@H]1c1ccc(Cl)cc1

conformer  shape             energy above the lowest (kcal/mol)
1          C5-C7-C8-C9 -73°  0.00
2          C5-C7-C8-C9 86°   1.99

## O=C1OC[C@@H]([SiH3])[C@H]1c1ccc(Cl)cc1

conformer  shape            energy above the lowest (kcal/mol)
1          C5-C7-C8-C9 83°  0.00
2          C5-C7-C8-C9 95°  0.81